Conformers, calculated (isolated molecules, atoms numbered as in the SMILES, hydrogens last, ±0.1 kcal/mol)

C=CCC[C@H](CO)c1ccc(Cl)cc1:

conformer	shape	energy above the lowest (kcal/mol)
1	C1-C2-C3-C4 111°; C2-C3-C4-C5 60°; C3-C4-C5-C6 180°; C4-C5-C6-O7 175°; C5-C6-O7-H25 59°	0.00
2	C1-C2-C3-C4 -121°; C2-C3-C4-C5 62°; C3-C4-C5-C6 -178°; C4-C5-C6-O7 63°; C5-C6-O7-H25 -71°	0.35
3	C1-C2-C3-C4 12°; C2-C3-C4-C5 70°; C3-C4-C5-C6 -177°; C4-C5-C6-O7 176°; C5-C6-O7-H25 57°	0.35
4	C1-C2-C3-C4 121°; C2-C3-C4-C5 -60°; C3-C4-C5-C6 -64°; C4-C5-C6-O7 178°; C5-C6-O7-H25 56°	0.42
5	C1-C2-C3-C4 126°; C2-C3-C4-C5 -74°; C3-C4-C5-C6 -169°; C4-C5-C6-O7 176°; C5-C6-O7-H25 57°	0.80

C=CCC[C@H](CO)c1ccc(OC)cc1:

conformer	shape	energy above the lowest (kcal/mol)
1	C1-C2-C3-C4 -117°; C2-C3-C4-C5 62°; C3-C4-C5-C6 -176°; C4-C5-C6-O7 -64°; C5-C6-O7-H26 -65°	0.00
2	C1-C2-C3-C4 0°; C2-C3-C4-C5 179°; C3-C4-C5-C6 -176°; C4-C5-C6-O7 176°; C5-C6-O7-H26 55°	0.26
3	C1-C2-C3-C4 119°; C2-C3-C4-C5 178°; C3-C4-C5-C6 -175°; C4-C5-C6-O7 -64°; C5-C6-O7-H26 -64°	0.73
4	C1-C2-C3-C4 2°; C2-C3-C4-C5 179°; C3-C4-C5-C6 -175°; C4-C5-C6-O7 -64°; C5-C6-O7-H26 -65°	0.88
5	C1-C2-C3-C4 -121°; C2-C3-C4-C5 63°; C3-C4-C5-C6 -177°; C4-C5-C6-O7 63°; C5-C6-O7-H26 -70°	0.90